Length of the C-C bond by substituent, computed (gas phase)

substituent: molecule | length of the C-C bond (Å)
H: COC(CC(C)=O)OC | 1.521
ethynyl: C#CC(CC(C)=O)(OC)OC | 1.534
ethyl: CCC(CC(C)=O)(OC)OC | 1.534
vinyl: C=CC(CC(C)=O)(OC)OC | 1.539
4-methylphenyl: COC(CC(C)=O)(OC)c1ccc(C)cc1 | 1.539